Vibrations (calculated, isolated molecules, harmonic)

COc1cccc(CCC(=O)O)c1, C10H12O3

Vibrational wavenumbers, cm⁻¹: 26, 34, 71, 96, 138, 175, 216, 250, 282, 312, 369, 449, 463, 483, 516, 544, 560, 612, 644, 675, 711, 730, 799, 817, 881, 898, 905, 977, 987, 989, 1014, 1060, 1084, 1103, 1157, 1177, 1182, 1200, 1212, 1224, 1245, 1302, 1317, 1336, 1358, 1374, 1426, 1467, 1471, 1490, 1495, 1506, 1517, 1534, 1644, 1651, 1812, 3024, 3047, 3060, 3093, 3104, 3117, 3157, 3172, 3192, 3209, 3221, 3767
Zero-point energy: 539.1 kJ/mol
Entropy at 298.15 K (vibrations below 60 cm^-1 counted as 60): 460.5 J/(mol K)
Rotational constants (GHz): 1.103, 0.556, 0.428

C#CCC[C@@H](CN)c1ccc(OC)cc1, C13H17NO

Vibrational wavenumbers, cm⁻¹: 28, 34, 59, 72, 97, 132, 155, 163, 188, 231, 260, 269, 286, 328, 350, 374, 407, 424, 467, 487, 547, 559, 581, 638, 646, 647, 690, 744, 812, 826, 830, 845, 872, 886, 923, 950, 978, 1015, 1018, 1030, 1074, 1087, 1100, 1119, 1128, 1167, 1183, 1195, 1198, 1213, 1229, 1255, 1286, 1316, 1328, 1337, 1364, 1385, 1387, 1388, 1410, 1456, 1480, 1481, 1487, 1500, 1506, 1518, 1554, 1628, 1663, 1666, 2171, 3021, 3025, 3030, 3038, 3047, 3076, 3083, 3089, 3092, 3159, 3170, 3174, 3204, 3218, 3465, 3492, 3575
Zero-point energy: 718.2 kJ/mol
Entropy at 298.15 K (vibrations below 60 cm^-1 counted as 60): 522.6 J/(mol K)
Rotational constants (GHz): 0.837, 0.356, 0.297